Calculated positions (Å), a relaxed molecule. Atoms in no particular order

22
C9H8N2S3
C 1.554 0.024 1.080
C -2.661 0.946 -2.622
C 2.511 0.090 0.100
S -0.774 -0.120 3.279
H -2.860 -0.163 1.619
C -2.143 -0.944 -1.385
S 2.242 0.045 2.660
H 2.275 0.089 -0.955
N 0.193 -0.059 0.787
S -2.655 1.545 -1.020
H -1.908 -1.979 -1.189
C -0.859 -0.126 1.627
C -2.365 -0.387 -2.673
N -2.077 -0.221 0.989
C 3.823 0.159 0.633
H -2.321 -0.950 -3.591
C -2.274 -0.020 -0.385
C 3.825 0.143 1.996
H 4.671 0.186 2.661
H -2.891 1.603 -3.443
H -0.018 -0.082 -0.201
H 4.715 0.218 0.030

Bonds of each atom but hydrogen, with their lengths:
C1: C3 1.371, S7 1.723, N9 1.395
C2: S10 1.710, C13 1.366, H20 1.076
C3: C1 1.371, H8 1.081, C15 1.418
S4: C12 1.654
C6: H11 1.079, C13 1.421, C17 1.368
S7: C1 1.723, C18 1.719
N9: C1 1.395, C12 1.348, H21 1.011
S10: C2 1.710, C17 1.731
C12: S4 1.654, N9 1.348, N14 1.378
C13: C2 1.366, C6 1.421, H16 1.078
N14: H5 1.007, C12 1.378, C17 1.403
C15: C3 1.418, C18 1.363, H22 1.078
C17: C6 1.368, S10 1.731, N14 1.403
C18: S7 1.719, C15 1.363, H19 1.077

Double bond: S4=C12
Aromatic bonds: C1:C3, C1:S7, C2:S10, C2:C13, C3:C15, C6:C13, C6:C17, S7:C18, S10:C17, C15:C18

SMILES: S=C(Nc1cccs1)Nc1cccs1

Atoms in the order of the SMILES: S4, C12, N9, C1, C3, C15, C18, S7, N14, C17, C6, C13, C2, S10